Computed electron affinities of radicals (gas phase, 298.15 K, ±2 kJ/mol):

radical: anion; electron affinity (kJ/mol)
[O]C(=O)c1cc2nnncc2cn1: O=C([O-])c1cc2nnncc2cn1; 394